Reaction enthalpies from bond strengths, computed (isolated molecules, 298.15 K, bond dissociation enthalpies in kJ/mol, ±1.9 kJ/mol)

CCCC(C)OO + water, O -> CC(O)CC(C)OO + hydrogen, [H][H]: ΔH 64 kJ/mol
  broken: C-H in CCCC(C)OO 414, O-H in water, O 496
  formed: C-O in CC(O)CC(C)OO 411, H-H in hydrogen, [H][H] 435